Bonds broken and formed (calculated, gas phase, 298.15 K, bond dissociation enthalpies in kcal/mol, machine-learned potential, ±0.6 kcal/mol)

CN(C)c1cccc(C(=O)OCS)c1 + S (hydrogen sulfide) -> CN(C)c1cccc(S)c1 + O=COCS
Broken: C-C in CN(C)c1cccc(C(=O)OCS)c1 108.8, S-H in S (hydrogen sulfide) 90.9
Formed: C-S in CN(C)c1cccc(S)c1 87.6, C-H in O=COCS 99.6
ΔH = 199.7 - 187.2 = 12.5 kcal/mol